Deprotonation enthalpies, computed (isolated molecules, 298.15 K, from a machine-learned potential, ±0.02 eV):

CN(C)C1CCN(C=O)C(=O)C1:

ion formed                  atom  deprotonation enthalpy (eV)
CN(C)C1[CH-]C(=O)N(C=O)CC1  C     15.292

C=NOC(C)=O:

ion formed       atom  deprotonation enthalpy (eV)
C=NOC([CH2-])=O  C     15.922

C#Cc1ccc2ccc(C(=O)O)nc2c1:

ion formed                    atom  deprotonation enthalpy (eV)
C#Cc1ccc2ccc(C(=O)[O-])nc2c1  O     14.764
[C-]#Cc1ccc2ccc(C(=O)O)nc2c1  C     15.562

CC#CCC(N)P(C)C:

ion formed          atom  deprotonation enthalpy (eV)
CC#CCC([NH-])P(C)C  N     16.605

C#CC(COc1ccccc1)=NO:

ion formed              atom  deprotonation enthalpy (eV)
C#CC(COc1ccccc1)=N[O-]  O     14.805
[C-]#CC(COc1ccccc1)=NO  C     15.715

CC(=O)c1ccc(Br)nc1:

ion formed               atom  deprotonation enthalpy (eV)
[CH2-]C(=O)c1ccc(Br)nc1  C     15.298

CC(=O)c1ccnc(CO)n1:

ion formed               atom  deprotonation enthalpy (eV)
[CH2-]C(=O)c1ccnc(CO)n1  C     15.206
CC(=O)c1ccnc(C[O-])n1    O     16.023